Vibrations of C=Cn1cc(C(=O)Oc2cccc(O)c2)cn1, C12H10N2O3 (computed, gas phase, harmonic)

Frequencies (harmonic, cm-1): 22, 30, 54, 73, 83, 131, 182, 222, 234, 253, 267, 297, 339, 343, 454, 463, 497, 515, 532, 596, 604, 615, 644, 690, 696, 718, 763, 768, 786, 826, 852, 871, 900, 905, 916, 965, 981, 984, 990, 1011, 1020, 1035, 1092, 1120, 1165, 1188, 1201, 1203, 1253, 1310, 1312, 1346, 1350, 1359, 1408, 1413, 1446, 1487, 1496, 1541, 1606, 1654, 1666, 1707, 1794, 3182, 3196, 3200, 3215, 3216, 3221, 3266, 3273, 3286, 3842
Zero-point energy: 5.526 eV
Entropy at 298.15 K (vibrations below 60 cm^-1 counted as 60): 508.9 J/(mol K)
Rotational constants (GHz): 1.772, 0.179, 0.169